# Computed conformers (gas phase, atoms numbered as in the SMILES, hydrogens last, ±0.1 kcal/mol)

## C#CCC(=O)/C=C\CC#N

conformer,shape,relative energy (kcal/mol)
1,C2-C3-C4-O5 -134°; C3-C4-C6-C7 179°; C6-C7-C8-C9 178°,0.00
2,C2-C3-C4-O5 136°; C3-C4-C6-C7 176°; C6-C7-C8-C9 -171°,0.03
3,C2-C3-C4-O5 -135°; C3-C4-C6-C7 171°; C6-C7-C8-C9 -169°,0.04

## CS(=O)(=O)c1ccc(C(N)=O)cc1O

conformer,shape,relative energy (kcal/mol)
1,C1-S2-C5-C6 -89°; C7-C8-C9-N10 -155°; C8-C9-N10-H20 173°; C12-C13-O14-H23 -169°; hydrogen bond O14-H···O4 1.79 Å,0.00
2,C1-S2-C5-C6 -119°; C7-C8-C9-N10 -18°; C8-C9-N10-H20 -173°; C12-C13-O14-H23 -3°,5.45
3,C1-S2-C5-C6 121°; C7-C8-C9-N10 -14°; C8-C9-N10-H20 -17°; C12-C13-O14-H23 6°,5.66
4,C1-S2-C5-C6 -119°; C7-C8-C9-N10 -156°; C8-C9-N10-H20 24°; C12-C13-O14-H23 -5°,6.81
5,C1-S2-C5-C6 -121°; C7-C8-C9-N10 156°; C8-C9-N10-H20 -172°; C12-C13-O14-H23 -7°,7.12

## C#CN1[C@H](B(O)O)C[C@@H]1C(F)F

conformer,shape,relative energy (kcal/mol)
1,N3-C4-B5-O6 172°; C4-B5-O6-H15 176°; C4-B5-O7-H16 1°; C8-C9-C10-F11 75°,0.00
2,N3-C4-B5-O6 -5°; C4-B5-O6-H15 2°; C4-B5-O7-H16 178°; C8-C9-C10-F11 -172°,0.43
3,N3-C4-B5-O6 -9°; C4-B5-O6-H15 1°; C4-B5-O7-H16 177°; C8-C9-C10-F11 -49°; hydrogen bond O6-H···N3 2.29 Å,1.03
4,N3-C4-B5-O6 152°; C4-B5-O6-H15 176°; C4-B5-O7-H16 -179°; C8-C9-C10-F11 -175°,6.70
5,N3-C4-B5-O6 -109°; C4-B5-O6-H15 177°; C4-B5-O7-H16 -174°; C8-C9-C10-F11 -48°,8.14

## CC(C)[C@H]1CC[C@H]2CC[C@H](F)C[C@H]2C1

conformer,shape,relative energy (kcal/mol)
1,C1-C2-C4-C5 53°,0.00
2,C1-C2-C4-C5 -172°,0.12
3,C1-C2-C4-C5 -57°,0.34
4,C1-C2-C4-C5 -49°,0.41
5,C1-C2-C4-C5 178°,0.49

## CC(C)[C@H]1CC[C@H]2CC[C@@H](F)C[C@@H]2C1

conformer,shape,relative energy (kcal/mol)
1,C1-C2-C4-C5 -178°,0.00
2,C1-C2-C4-C5 -56°,0.19
3,C1-C2-C4-C5 -49°,0.23
4,C1-C2-C4-C5 -81°,5.36

## CC(C)[C@H]1CC[C@@H]2CC[C@H](F)C[C@H]2C1

conformer,shape,relative energy (kcal/mol)
1,C1-C2-C4-C5 57°; C2 on C4 equatorial; C8 on C7 equatorial; C12 on C13 equatorial; C6 on C7 equatorial; F11 on C10 axial; C14 on C13 equatorial,0.00
2,C1-C2-C4-C5 168°; C2 on C4 equatorial; C8 on C7 equatorial; C12 on C13 equatorial; C6 on C7 equatorial; F11 on C10 axial; C14 on C13 equatorial,0.04
3,C1-C2-C4-C5 -66°,6.58
4,C1-C2-C4-C5 -179°,6.58